## Electron affinities of radicals, calculated (gas phase, 298.15 K, ±0.5 kcal/mol)

| radical | anion | electron affinity (kcal/mol) |
| --- | --- | --- |
| Nc1nc2c(s1)OCN2C=N[O] | Nc1nc2c(s1)OCN2C=N[O-] | 43.6 |
| [NH]c1nc2c(s1)OCN2C=NO | [NH-]c1nc2c(s1)OCN2C=NO | 47.1 |
| [CH2]S(=O)C=CC(C)=O | [CH2-]S(=O)C=CC(C)=O | 52.0 |
| [CH2]C(=O)C=CS(C)=O | [CH2-]C(=O)C=CS(C)=O | 56.1 |
| [N-]=[N+]=NC(=O)[CH]c1cccs1 | [N-]=[N+]=NC(=O)[CH-]c1cccs1 | 56.7 |
| [O]C(=O)c1cc(Cl)[nH]n1 | O=C([O-])c1cc(Cl)[nH]n1 | 84.2 |
| O=C(O)C1=N[N]C(Cl)=C1 | O=C(O)c1cc(Cl)[n-]n1 | 95.5 |